Calculated geometry and vibrations of C[C@@H]1C[C@@H](C(=O)O)[C@](B(O)O)(C(=O)N(B(O)O)c2ncns2)CO1, C10H15B2N3O8S (gas phase, Å, at the energy minimum)

39
C[C@@H]1C[C@@H](C(=O)O)[C@](B(O)O)(C(=O)N(B(O)O)c2ncns2)CO1 C10H15B2N3O8S
H 1.6384 2.6241 1.2827
O -0.4498 -0.8028 3.6383
H 0.7706 -4.1581 -0.9023
C 1.5801 -1.6066 -0.2025
H -3.2686 -0.3930 2.2967
N -3.2798 0.8958 0.8937
C -2.0487 1.3215 1.0555
C 0.6276 0.7505 -0.2433
C 2.5675 0.0477 -1.7741
H -0.3254 -3.5242 0.3355
H 1.3401 -1.7569 0.8515
C 0.3916 -2.0500 -1.0417
S -1.8748 2.9523 0.5213
H -5.0511 1.7261 0.0815
H 2.4525 -2.2175 -0.4334
C 1.9127 -0.1181 -0.4204
N -1.0524 0.5862 1.6798
O 3.7889 -0.5117 -1.7798
O 1.1796 0.5779 2.0663
B 0.9905 2.3033 -0.5375
H 0.7409 2.2481 -2.4552
C -4.0088 1.8879 0.3089
O -2.6882 -0.7093 3.0031
H -0.1141 0.1895 -2.1838
O 1.4867 3.0878 0.4554
C -0.0423 -3.4578 -0.7144
H -1.4011 0.6693 -1.0894
H 0.6466 -1.9752 -2.1086
O 2.1046 0.5762 -2.7561
H 2.6556 0.1767 0.3185
H 0.3985 -0.3816 3.4568
C 0.2785 0.6483 1.2429
O 0.8353 2.8866 -1.7448
B -1.4113 -0.3380 2.8199
C -0.4548 0.1418 -1.1471
O -0.7232 -1.1999 -0.7911
H 4.1467 -0.3852 -2.6682
H -0.8981 -3.7408 -1.3228
N -3.4408 3.0291 0.0084

Vibrational wavenumbers, cm⁻¹: 24, 32, 48, 60, 63, 76, 89, 94, 100, 131, 151, 158, 175, 197, 219, 233, 238, 266, 285, 311, 319, 331, 363, 376, 392, 404, 434, 467, 483, 501, 521, 531, 557, 580, 588, 613, 624, 643, 650, 652, 671, 681, 696, 721, 744, 761, 763, 778, 809, 857, 863, 869, 916, 928, 930, 944, 976, 987, 1036, 1051, 1069, 1084, 1096, 1103, 1128, 1145, 1152, 1155, 1179, 1194, 1212, 1256, 1269, 1272, 1278, 1301, 1310, 1324, 1335, 1342, 1353, 1377, 1401, 1409, 1420, 1428, 1450, 1463, 1489, 1495, 1505, 1508, 1523, 1561, 1694, 1794, 2968, 3046, 3052, 3056, 3103, 3110, 3127, 3138, 3146, 3234, 3682, 3753, 3765, 3833, 3853
Zero-point energy: 182.8 kcal/mol
Entropy at 298.15 K (vibrations below 60 cm^-1 counted as 60): 656.7 J/(mol K)
Rotational constants (GHz): 0.321, 0.210, 0.170